Computed isomers (isolated molecules, 298.15 K)

C8H11F4N (±0.2 kcal/mol)

isomer: enthalpy above the lowest of these (kcal/mol)
F[C@H]1CN[C@@H](C(F)(F)F)[C@H]2CC[C@H]21: 0.0
F[C@H]1CN[C@H](C(F)(F)F)[C@@H]2CC[C@@H]21: 0.6
F[C@H]1CN[C@H](C(F)(F)F)[C@H]2CC[C@@H]21: 5.5
F[C@H]1CN[C@H](C(F)(F)F)[C@@H]2CC[C@H]21: 7.5

C7H14N2O2 (±0.2 kcal/mol)

CO/C(CN)=N/CCC(C)=O: 0.0
CO/C(CN)=N\CCC(C)=O: 4.4

C7H13NO2 (±0.5 kcal/mol)

CC(=O)N[C@H]1CO[C@@H](C)C1: 0.0
N[C@H]1CC[C@H](O)C[C@@H]1C=O: 7.4
CO[C@H]1CCC(=O)[C@H](N)C1: 13.8
C=C[C@H]1CN(OC)CCO1: 73.6
CC(C)(C[N+](=O)[O-])C1CC1: 81.5

C10H7ClN2O (±0.2 kcal/mol)

N#Cc1ccc(CC(=O)/N=C\Cl)cc1: 0.0
N#Cc1ccc(CC(=O)/N=C/Cl)cc1: 1.4